## Conformers (calculated, isolated molecules, atoms numbered as in the SMILES, hydrogens last, machine-learned potential, ±0.4 kJ/mol)

### COc1cccc(OCc2ccccc2)c1

{"conformer": "1", "shape": "C1-O2-C3-C4 178°; C6-C7-O8-C9 -3°; C7-O8-C9-C10 74°; O8-C9-C10-C11 27°", "energy_above_the_lowest_kj_per_mol": 0.00}
{"conformer": "2", "shape": "C1-O2-C3-C4 1°; C6-C7-O8-C9 177°; C7-O8-C9-C10 74°; O8-C9-C10-C11 30°", "energy_above_the_lowest_kj_per_mol": 0.08}
{"conformer": "3", "shape": "C1-O2-C3-C4 179°; C6-C7-O8-C9 -2°; C7-O8-C9-C10 -178°; O8-C9-C10-C11 61°", "energy_above_the_lowest_kj_per_mol": 1.80}
{"conformer": "4", "shape": "C1-O2-C3-C4 -179°; C6-C7-O8-C9 1°; C7-O8-C9-C10 -179°; O8-C9-C10-C11 -105°", "energy_above_the_lowest_kj_per_mol": 1.84}
{"conformer": "5", "shape": "C1-O2-C3-C4 0°; C6-C7-O8-C9 179°; C7-O8-C9-C10 179°; O8-C9-C10-C11 129°", "energy_above_the_lowest_kj_per_mol": 1.93}

### CS(=O)(=O)COc1cccc(C(F)(F)F)c1

{"conformer": "1", "shape": "C1-S2-C5-O6 -56°; S2-C5-O6-C7 -98°; C5-O6-C7-C8 24°; C10-C11-C12-F13 34°", "energy_above_the_lowest_kj_per_mol": 0.00}
{"conformer": "2", "shape": "C1-S2-C5-O6 -55°; S2-C5-O6-C7 -96°; C5-O6-C7-C8 -161°; C10-C11-C12-F13 25°", "energy_above_the_lowest_kj_per_mol": 1.31}
{"conformer": "3", "shape": "C1-S2-C5-O6 57°; S2-C5-O6-C7 177°; C5-O6-C7-C8 -179°; C10-C11-C12-F13 -28°", "energy_above_the_lowest_kj_per_mol": 4.97}

### CS(=O)(=O)COc1cccc(C=O)c1

{"conformer": "1", "shape": "C1-S2-C5-O6 55°; S2-C5-O6-C7 97°; C5-O6-C7-C8 -21°; C10-C11-C12-O13 180°", "energy_above_the_lowest_kj_per_mol": 0.00}
{"conformer": "2", "shape": "C1-S2-C5-O6 -54°; S2-C5-O6-C7 -97°; C5-O6-C7-C8 -158°; C10-C11-C12-O13 2°", "energy_above_the_lowest_kj_per_mol": 0.40}
{"conformer": "3", "shape": "C1-S2-C5-O6 -54°; S2-C5-O6-C7 -99°; C5-O6-C7-C8 27°; C10-C11-C12-O13 1°", "energy_above_the_lowest_kj_per_mol": 1.05}
{"conformer": "4", "shape": "C1-S2-C5-O6 -58°; S2-C5-O6-C7 -177°; C5-O6-C7-C8 179°; C10-C11-C12-O13 180°", "energy_above_the_lowest_kj_per_mol": 2.47}

### CS(=O)(=O)COc1cccc(CN)c1

{"conformer": "1", "shape": "C1-S2-C5-O6 52°; S2-C5-O6-C7 93°; C5-O6-C7-C8 164°; C10-C11-C12-N13 106°; C11-C12-N13-H25 60°", "energy_above_the_lowest_kj_per_mol": 0.00}
{"conformer": "2", "shape": "C1-S2-C5-O6 -54°; S2-C5-O6-C7 -91°; C5-O6-C7-C8 -171°; C10-C11-C12-N13 -165°; C11-C12-N13-H25 -178°", "energy_above_the_lowest_kj_per_mol": 0.39}
{"conformer": "3", "shape": "C1-S2-C5-O6 -56°; S2-C5-O6-C7 -95°; C5-O6-C7-C8 -166°; C10-C11-C12-N13 131°; C11-C12-N13-H25 175°", "energy_above_the_lowest_kj_per_mol": 1.34}
{"conformer": "4", "shape": "C1-S2-C5-O6 -56°; S2-C5-O6-C7 -179°; C5-O6-C7-C8 -179°; C10-C11-C12-N13 -146°; C11-C12-N13-H25 68°", "energy_above_the_lowest_kj_per_mol": 3.11}

### CS(=O)(=O)COc1cccc(CO)c1

{"conformer": "1", "shape": "C1-S2-C5-O6 -56°; S2-C5-O6-C7 -95°; C5-O6-C7-C8 -163°; C10-C11-C12-O13 -81°; C11-C12-O13-H25 -56°", "energy_above_the_lowest_kj_per_mol": 0.00}
{"conformer": "2", "shape": "C1-S2-C5-O6 52°; S2-C5-O6-C7 98°; C5-O6-C7-C8 157°; C10-C11-C12-O13 -37°; C11-C12-O13-H25 -59°", "energy_above_the_lowest_kj_per_mol": 0.41}
{"conformer": "3", "shape": "C1-S2-C5-O6 55°; S2-C5-O6-C7 99°; C5-O6-C7-C8 -24°; C10-C11-C12-O13 -43°; C11-C12-O13-H25 -56°", "energy_above_the_lowest_kj_per_mol": 0.57}
{"conformer": "4", "shape": "C1-S2-C5-O6 -56°; S2-C5-O6-C7 -96°; C5-O6-C7-C8 -163°; C10-C11-C12-O13 138°; C11-C12-O13-H25 167°", "energy_above_the_lowest_kj_per_mol": 2.67}
{"conformer": "5", "shape": "C1-S2-C5-O6 -58°; S2-C5-O6-C7 -178°; C5-O6-C7-C8 179°; C10-C11-C12-O13 -140°; C11-C12-O13-H25 61°", "energy_above_the_lowest_kj_per_mol": 2.73}

### CS(=O)(=O)COc1cccc(N)c1

{"conformer": "1", "shape": "C1-S2-C5-O6 -52°; S2-C5-O6-C7 -100°; C5-O6-C7-C8 -154°; C10-C11-N12-H22 -156°", "energy_above_the_lowest_kj_per_mol": 0.00}
{"conformer": "2", "shape": "C1-S2-C5-O6 50°; S2-C5-O6-C7 102°; C5-O6-C7-C8 148°; C10-C11-N12-H22 -27°", "energy_above_the_lowest_kj_per_mol": 1.66}
{"conformer": "3", "shape": "C1-S2-C5-O6 53°; S2-C5-O6-C7 100°; C5-O6-C7-C8 -25°; C10-C11-N12-H22 -27°", "energy_above_the_lowest_kj_per_mol": 2.20}
{"conformer": "4", "shape": "C1-S2-C5-O6 57°; S2-C5-O6-C7 -179°; C5-O6-C7-C8 -3°; C10-C11-N12-H22 -157°", "energy_above_the_lowest_kj_per_mol": 4.52}